## Conformers of CN(C)COC(=O)NCC=O (computed, gas phase, atoms numbered as in the SMILES, hydrogens last, machine-learned potential, ±0.1 kcal/mol)

| conformer | shape | ΔE (kcal/mol) |
| --- | --- | --- |
| 1 | C1-N2-C4-O5 65°; N2-C4-O5-C6 -180°; C4-O5-C6-O7 0°; O5-C6-N8-C9 180°; C6-N8-C9-C10 -179° | 0.00 |
| 2 | C1-N2-C4-O5 61°; N2-C4-O5-C6 98°; C4-O5-C6-O7 3°; O5-C6-N8-C9 -4°; C6-N8-C9-C10 -176° | 0.76 |
| 3 | C1-N2-C4-O5 -65°; N2-C4-O5-C6 178°; C4-O5-C6-O7 1°; O5-C6-N8-C9 164°; C6-N8-C9-C10 -92° | 0.83 |
| 4 | C1-N2-C4-O5 -65°; N2-C4-O5-C6 -179°; C4-O5-C6-O7 0°; O5-C6-N8-C9 -1°; C6-N8-C9-C10 -179° | 1.59 |
| 5 | C1-N2-C4-O5 65°; N2-C4-O5-C6 179°; C4-O5-C6-O7 0°; O5-C6-N8-C9 -179°; C6-N8-C9-C10 83° | 1.87 |